**Calculated isomers (isolated molecules, 298.15 K, ±1.3 kJ/mol)**

**C4H7NO2**

isomer: ΔH relative to the lowest isomer listed (kJ/mol)
NC[C@@H]1COC1=O: 0
COC(=O)N1CC1: 62

**C14H25N3OS**

O=C[C@@]1(S)C[C@@H](CN[C@@]23CCC[C@@H]2CNCC3)CN1: 0
O=C[C@@]1(S)C[C@H](CN[C@@]23CCC[C@@H]2CNCC3)CN1: 9
O=C[C@@]1(S)C[C@@H](CN[C@]23CCC[C@@H]2CNCC3)CN1: 10
O=C[C@@]1(S)C[C@H](CN[C@@]23CCC[C@H]2CNCC3)CN1: 15